Proton affinities of FCSCF, computed (gas phase, 298.15 K, ±0.4 kcal/mol)

ion formed  atom  proton affinity (kcal/mol)
FC[SH+]CF   S     177.7